Proton affinities, computed (isolated molecules, 298.15 K, from a machine-learned potential, ±2 kJ/mol)

CC#CC=CCNC(C)=O:

| ion formed | atom | proton affinity (kJ/mol) |
| --- | --- | --- |
| CC#CC=CCNC(C)=[OH+] | O | 929 |

CC#CC=CCS:

| ion formed | atom | proton affinity (kJ/mol) |
| --- | --- | --- |
| CC#CC=CC[SH2+] | S | 797 |

CC#CCC=CCC(C)=O:

| ion formed | atom | proton affinity (kJ/mol) |
| --- | --- | --- |
| CC#CCC=CCC(C)=[OH+] | O | 878 |